# Reaction energies, calculated (gas phase, 298.15 K, ±0.7 kcal/mol)

reaction                                                                             type                                             heat of reaction (kcal/mol)  Gibbs energy of reaction (kcal/mol)
C#Cc1ccccc1O + O[N+](=O)[O-] (nitric acid) = C#Cc1cccc([N+](=O)[O-])c1O + O (water)  nitration of the aromatic ring with nitric acid  -29.4                        -27.7
Cc1ccc(N)cc1 + O[N+](=O)[O-] (nitric acid) = Cc1ccc(N)c([N+](=O)[O-])c1 + O (water)  nitration of the aromatic ring with nitric acid  -32.9                        -31.2
CC(=O)N1C=CC=CC1 + ClCl (chlorine) = O=C(CCl)N1C=CC=CC1 + Cl (hydrogen chloride)     chlorination of a saturated carbon               -24.3                        -23.6